**Pair of linked rings of single atoms of Be and O, Be12O12, calculated**

Start (Å):
Be 2.76 0.04 -0.01
Be 2.27 1.37 -0.05
Be 1.24 2.21 -0.11
Be 0.03 2.59 0.07
Be -1.43 2.40 -0.05
Be -2.26 1.34 0.01
Be -2.63 -0.02 0.10
Be -2.24 -1.34 -0.04
Be -1.41 -2.45 0.02
Be 0.05 -2.58 -0.00
Be 1.29 -2.28 0.03
Be 2.21 -1.39 0.08
O 5.53 0.08 -0.05
O 4.91 -0.10 1.35
O 4.10 0.06 2.14
O 2.76 -0.08 2.58
O 1.39 -0.03 2.43
O 0.39 -0.05 1.50
O 0.10 -0.01 0.02
O 0.36 -0.10 -1.28
O 1.36 0.04 -2.44
O 2.76 0.09 -2.60
O 3.95 0.07 -2.11
O 5.00 -0.06 -1.32

Relaxed: Be10O5, Be2O3 and 2 O2 (oxygen)
Energy released: 102.0 eV, ±2%

Heated to 2200 K, 1.5 ps at each temperature: Be12O8 and 2 O2 (oxygen)